Reaction thermochemistry, calculated (gas phase, 298.15 K, ±3 kJ/mol)

reaction	type	reaction enthalpy (kJ/mol)	ΔG (kJ/mol)
CC(C)c1ccccc1S(C)(=O)=O ⇌ CS(=O)(=O)c1ccccc1C1CC1 + [H][H]	reverse of the opening of the three-membered ring with hydrogen	152.3	118.8
CS(=O)(=O)c1cccc(Cl)c1C1CC1 + Cl ⇌ CS(=O)(=O)c1ccccc1C1CC1 + ClCl	reverse of the chlorination of the aromatic ring	104.8	101.5
CS(=O)(=O)c1ccc([N+](=O)[O-])cc1C1CC1 + O ⇌ CS(=O)(=O)c1ccccc1C1CC1 + O[N+](=O)[O-]	reverse of the nitration of the aromatic ring with nitric acid	121.8	115.5
CS(=O)(=O)c1ccccc1C1CC1Cl + Cl ⇌ CS(=O)(=O)c1ccccc1C1CC1 + ClCl	reverse of the chlorination of a saturated carbon	119.7	116.5
CS(=O)(=O)c1c(Cl)cccc1CN + Cl ⇌ CS(=O)(=O)c1ccccc1CN + ClCl	reverse of the chlorination of the aromatic ring	91.8	88.5
CS(=O)(=O)c1cc(Cl)ccc1CN + Cl ⇌ CS(=O)(=O)c1ccccc1CN + ClCl	reverse of the chlorination of the aromatic ring	118.7	117.0
CN + Cc1ccccc1S(C)(=O)=O ⇌ CS(=O)(=O)c1ccccc1CN + C	reverse of the exchange of groups with methane	-20.9	-10.3
CS(=O)(=O)c1ccccc1C(N)Cl + Cl ⇌ CS(=O)(=O)c1ccccc1CN + ClCl	reverse of the chlorination of a saturated carbon	136.3	133.7
O=S(=O)(CCl)c1ccccc1CO + Cl ⇌ CS(=O)(=O)c1ccccc1CO + ClCl	reverse of the chlorination of a saturated carbon	94.6	92.1
CS(=O)(=O)c1cccc(Cl)c1CO + Cl ⇌ CS(=O)(=O)c1ccccc1CO + ClCl	reverse of the chlorination of the aromatic ring	112.9	110.4
CS(=O)(=O)c1ccc([N+](=O)[O-])cc1CO + O ⇌ CS(=O)(=O)c1ccccc1CO + O[N+](=O)[O-]	reverse of the nitration of the aromatic ring with nitric acid	116.5	110.2
CS(=O)(=O)c1ccccc1C(O)Cl + Cl ⇌ CS(=O)(=O)c1ccccc1CO + ClCl	reverse of the chlorination of a saturated carbon	133.6	129.9
O=S(=O)(CCl)c1ccccc1Cc1ccccc1 + Cl ⇌ CS(=O)(=O)c1ccccc1Cc1ccccc1 + ClCl	reverse of the chlorination of a saturated carbon	92.3	89.1
CS(=O)(=O)c1ccccc1Cc1cccc(Cl)c1 + Cl ⇌ CS(=O)(=O)c1ccccc1Cc1ccccc1 + ClCl	reverse of the chlorination of the aromatic ring	123.7	120.2
CS(=O)(=O)c1ccccc1C(Cl)c1ccccc1 + Cl ⇌ CS(=O)(=O)c1ccccc1Cc1ccccc1 + ClCl	reverse of the chlorination of a saturated carbon	112.9	110.9
Cc1ccccc1 + Cc1ccccc1S(C)(=O)=O ⇌ CS(=O)(=O)c1ccccc1Cc1ccccc1 + C	reverse of the exchange of groups with methane	-18.1	-1.6
CS(=O)(=O)c1cc([N+](=O)[O-])ccc1F + O ⇌ CS(=O)(=O)c1ccccc1F + O[N+](=O)[O-]	reverse of the nitration of the aromatic ring with nitric acid	115.0	109.0
CS(=O)(=O)c1cccc([N+](=O)[O-])c1F + O ⇌ CS(=O)(=O)c1ccccc1F + O[N+](=O)[O-]	reverse of the nitration of the aromatic ring with nitric acid	89.3	83.7
CS(=O)(=O)c1c(F)cccc1Cl + Cl ⇌ CS(=O)(=O)c1ccccc1F + ClCl	reverse of the chlorination of the aromatic ring	86.2	83.5
O=S(=O)(CCl)c1ccccc1F + Cl ⇌ CS(=O)(=O)c1ccccc1F + ClCl	reverse of the chlorination of a saturated carbon	96.4	93.6
CS(=O)(=O)c1cc(Cl)ccc1O + Cl ⇌ CS(=O)(=O)c1ccccc1O + ClCl	reverse of the chlorination of the aromatic ring	116.3	114.2
CS(=O)(=O)c1c(O)cccc1Cl + Cl ⇌ CS(=O)(=O)c1ccccc1O + ClCl	reverse of the chlorination of the aromatic ring	102.0	98.8
CS(=O)(=O)c1cccc([N+](=O)[O-])c1O + O ⇌ CS(=O)(=O)c1ccccc1O + O[N+](=O)[O-]	reverse of the nitration of the aromatic ring with nitric acid	108.0	101.5
CS(=O)(=O)c1c(O)cccc1[N+](=O)[O-] + O ⇌ CS(=O)(=O)c1ccccc1O + O[N+](=O)[O-]	reverse of the nitration of the aromatic ring with nitric acid	92.2	85.1
CS(=O)(=O)c1ccc([N+](=O)[O-])cc1S + O ⇌ CS(=O)(=O)c1ccccc1S + O[N+](=O)[O-]	reverse of the nitration of the aromatic ring with nitric acid	115.7	110.0
CS(=O)(=O)c1c(S)cccc1Cl + Cl ⇌ CS(=O)(=O)c1ccccc1S + ClCl	reverse of the chlorination of the aromatic ring	83.5	81.5
CS(=O)(=O)c1c(S)cccc1[N+](=O)[O-] + O ⇌ CS(=O)(=O)c1ccccc1S + O[N+](=O)[O-]	reverse of the nitration of the aromatic ring with nitric acid	80.4	74.1
O=S(=O)(CCl)c1ccccc1S + Cl ⇌ CS(=O)(=O)c1ccccc1S + ClCl	reverse of the chlorination of a saturated carbon	95.6	93.4
CS(=O)(=O)c1cccc([N+](=O)[O-])c1S(C)(=O)=O + O ⇌ CS(=O)(=O)c1ccccc1S(C)(=O)=O + O[N+](=O)[O-]	reverse of the nitration of the aromatic ring with nitric acid	78.2	72.3
CS(=O)(=O)c1ccccc1S(=O)(=O)CCl + Cl ⇌ CS(=O)(=O)c1ccccc1S(C)(=O)=O + ClCl	reverse of the chlorination of a saturated carbon	96.8	95.8
CS(=O)(=O)c1ccc(Cl)cc1S(C)(=O)=O + Cl ⇌ CS(=O)(=O)c1ccccc1S(C)(=O)=O + ClCl	reverse of the chlorination of the aromatic ring	117.5	117.2
CS(=O)(=O)c1cccc(Cl)c1S(C)(=O)=O + Cl ⇌ CS(=O)(=O)c1ccccc1S(C)(=O)=O + ClCl	reverse of the chlorination of the aromatic ring	81.5	80.7